**Computed conformers (isolated molecules, atoms numbered as in the SMILES, hydrogens last, ±0.1 kcal/mol)**

CCOc1ccc(C=O)nc1:

conformer: shape, ΔE (kcal/mol)
1: C1-C2-O3-C4 180°; C2-O3-C4-C5 1°; C6-C7-C8-O9 0°, 0.00
2: C1-C2-O3-C4 -180°; C2-O3-C4-C5 180°; C6-C7-C8-O9 0°, 0.06
3: C1-C2-O3-C4 -79°; C2-O3-C4-C5 -1°; C6-C7-C8-O9 0°, 1.12
4: C1-C2-O3-C4 179°; C2-O3-C4-C5 1°; C6-C7-C8-O9 180°, 4.21
5: C1-C2-O3-C4 -180°; C2-O3-C4-C5 180°; C6-C7-C8-O9 -180°, 4.48

CCOc1ccc(CC)cc1C(=O)Nc1ccnnc1B(O)O:

1: C1-C2-O3-C4 -176°; C2-O3-C4-C5 -1°; C6-C7-C8-C9 -93°; C10-C11-C12-O13 26°; C11-C12-N14-C15 179°; hydrogen bond N14-H···O23 2.05 Å; hydrogen bond O22-H···N19 2.13 Å, 0.00
2: C1-C2-O3-C4 176°; C2-O3-C4-C5 2°; C6-C7-C8-C9 -89°; C10-C11-C12-O13 -28°; C11-C12-N14-C15 -180°; hydrogen bond N14-H···O23 2.04 Å; hydrogen bond O22-H···N19 2.13 Å, 0.02
3: C1-C2-O3-C4 -180°; C2-O3-C4-C5 3°; C6-C7-C8-C9 97°; C10-C11-C12-O13 -123°; C11-C12-N14-C15 -169°, 12.60
4: C1-C2-O3-C4 -80°; C2-O3-C4-C5 -2°; C6-C7-C8-C9 -90°; C10-C11-C12-O13 -124°; C11-C12-N14-C15 -167°, 14.07

CCOc1ccc(CC2([Si](C)(C)C)CCNCC2)cc1:

1: C1-C2-O3-C4 179°; C2-O3-C4-C5 1°; C6-C7-C8-C9 -76°; C7-C8-C9-Si10 -58°; C8-C9-Si10-C11 75°; C8 on C9 axial; Si10 on C9 equatorial, 0.00
2: C1-C2-O3-C4 79°; C2-O3-C4-C5 3°; C6-C7-C8-C9 75°; C7-C8-C9-Si10 57°; C8-C9-Si10-C11 -74°; C8 on C9 axial; Si10 on C9 equatorial, 1.19
3: C1-C2-O3-C4 179°; C2-O3-C4-C5 1°; C6-C7-C8-C9 -69°; C7-C8-C9-Si10 -58°; C8-C9-Si10-C11 -162°; C8 on C9 equatorial; Si10 on C9 axial, 1.70
4: C1-C2-O3-C4 -179°; C2-O3-C4-C5 180°; C6-C7-C8-C9 -90°; C7-C8-C9-Si10 173°; C8-C9-Si10-C11 172°; C8 on C9 axial; Si10 on C9 equatorial, 2.49
5: C1-C2-O3-C4 -78°; C2-O3-C4-C5 178°; C6-C7-C8-C9 -70°; C7-C8-C9-Si10 -59°; C8-C9-Si10-C11 -162°; C8 on C9 equatorial; Si10 on C9 axial, 2.74

CCOc1ccc(CCCc2cccnn2)cn1:

1: C1-C2-O3-C4 -179°; C2-O3-C4-C5 -180°; C6-C7-C8-C9 65°; C7-C8-C9-C10 56°; C8-C9-C10-C11 57°, 0.00
2: C1-C2-O3-C4 80°; C2-O3-C4-C5 -178°; C6-C7-C8-C9 -110°; C7-C8-C9-C10 76°; C8-C9-C10-C11 -60°, 0.34
3: C1-C2-O3-C4 180°; C2-O3-C4-C5 179°; C6-C7-C8-C9 77°; C7-C8-C9-C10 68°; C8-C9-C10-C11 69°, 0.47
4: C1-C2-O3-C4 178°; C2-O3-C4-C5 180°; C6-C7-C8-C9 -107°; C7-C8-C9-C10 54°; C8-C9-C10-C11 58°, 0.77
5: C1-C2-O3-C4 -180°; C2-O3-C4-C5 -178°; C6-C7-C8-C9 -71°; C7-C8-C9-C10 -64°; C8-C9-C10-C11 179°, 0.77

CCOc1ccc(CCc2cc(P(C)C)n[nH]2)cc1:

1: C1-C2-O3-C4 180°; C2-O3-C4-C5 1°; C6-C7-C8-C9 73°; C7-C8-C9-C10 66°; C8-C9-C10-C11 112°, 0.00
2: C1-C2-O3-C4 -76°; C2-O3-C4-C5 174°; C6-C7-C8-C9 -69°; C7-C8-C9-C10 -58°; C8-C9-C10-C11 -104°, 0.94
3: C1-C2-O3-C4 -179°; C2-O3-C4-C5 179°; C6-C7-C8-C9 -85°; C7-C8-C9-C10 -180°; C8-C9-C10-C11 101°, 1.68
4: C1-C2-O3-C4 -180°; C2-O3-C4-C5 -180°; C6-C7-C8-C9 -84°; C7-C8-C9-C10 -180°; C8-C9-C10-C11 32°, 1.81
5: C1-C2-O3-C4 -180°; C2-O3-C4-C5 0°; C6-C7-C8-C9 -89°; C7-C8-C9-C10 -178°; C8-C9-C10-C11 105°, 1.84

CCOc1ccc(CN)c(N(C)C)c1:

1: C1-C2-O3-C4 -178°; C2-O3-C4-C5 -1°; C6-C7-C8-N9 -110°; C7-C8-N9-H24 -58°; C7-C10-N11-C12 -154°, 0.00
2: C1-C2-O3-C4 178°; C2-O3-C4-C5 2°; C6-C7-C8-N9 -84°; C7-C8-N9-H24 173°; C7-C10-N11-C12 161°, 0.22
3: C1-C2-O3-C4 -179°; C2-O3-C4-C5 179°; C6-C7-C8-N9 -111°; C7-C8-N9-H24 57°; C7-C10-N11-C12 81°, 0.47
4: C1-C2-O3-C4 -178°; C2-O3-C4-C5 178°; C6-C7-C8-N9 -83°; C7-C8-N9-H24 173°; C7-C10-N11-C12 -71°, 0.52
5: C1-C2-O3-C4 -80°; C2-O3-C4-C5 -2°; C6-C7-C8-N9 110°; C7-C8-N9-H24 59°; C7-C10-N11-C12 -80°, 1.17